Distorted molecules: computed positions (Å) and forces (eV/Å, ±0.009); atoms in the order of the SMILES, hydrogens last

## C/C(=C/[Si](C)(C)C)[N+](=O)[O-]

Energy above the relaxed shape: 0.543 eV

Positions:
C1 0.834 -1.700 -2.695
C2 0.185 -1.118 -1.485
C3 0.773 -0.114 -0.725
Si4 -0.021 0.697 0.858
C5 -0.158 -0.470 2.304
C6 -1.589 1.650 0.528
C7 1.325 1.940 1.251
N8 -1.133 -1.711 -1.180
O9 -1.735 -1.313 -0.190
O10 -1.547 -2.573 -1.940
H11 0.970 -2.774 -2.586
H12 1.800 -1.227 -2.840
H13 0.219 -1.542 -3.580
H14 1.632 0.203 -1.007
H15 0.783 -0.998 2.464
H16 -0.372 0.101 3.209
H17 -0.948 -1.206 2.169
H18 -1.475 2.289 -0.349
H19 -2.446 1.000 0.371
H20 -1.797 2.297 1.382
H21 2.278 1.447 1.446
H22 1.473 2.639 0.426
H23 1.068 2.525 2.136

Forces:
C1 -0.137 -0.129 -0.094
C2 1.751 1.623 0.620
C3 -8.260 -3.750 1.835
Si4 0.681 -0.057 -0.589
C5 -0.004 -0.077 -0.058
C6 0.011 -0.071 -0.076
C7 -0.090 0.116 0.143
N8 0.299 0.337 0.178
O9 0.021 0.074 0.068
O10 0.083 0.058 0.003
H11 0.019 -0.031 -0.030
H12 -0.010 -0.006 0.003
H13 0.016 -0.023 -0.027
H14 5.567 1.903 -2.009
H15 -0.010 0.008 -0.002
H16 0.000 0.024 -0.012
H17 0.006 0.000 0.012
H18 -0.001 0.004 0.002
H19 -0.012 0.005 -0.001
H20 0.016 -0.007 0.012
H21 0.018 -0.020 0.008
H22 -0.011 -0.010 0.003
H23 0.044 0.030 0.009

## C[C@@H](CC#N)OC(=O)C[N+](=O)[O-]

Energy above the relaxed shape: 1.848 eV

Positions:
C1 -0.563 1.730 -1.802
C2 0.336 1.010 -0.828
C3 0.543 2.034 0.177
C4 -0.424 2.313 1.136
N5 -1.363 2.649 1.721
O6 -0.401 -0.145 -0.370
C7 0.328 -1.124 0.176
O8 1.520 -1.127 0.294
C9 -0.600 -2.227 0.637
N10 0.215 -3.360 1.145
O11 0.474 -3.364 2.336
O12 0.574 -4.188 0.325
H13 -0.814 1.080 -2.635
H14 -0.052 2.610 -2.190
H15 -1.482 2.048 -1.312
H16 1.247 0.657 -1.310
H17 1.401 1.297 1.026
H18 1.289 2.736 0.020
H19 -1.228 -1.870 1.447
H20 -1.198 -2.589 -0.193

Forces:
C1 -0.426 -0.651 -1.140
C2 -1.512 -0.003 -2.282
C3 5.173 -4.608 5.266
C4 -2.150 1.198 -0.064
N5 -0.046 -0.155 0.582
O6 0.091 0.409 0.183
C7 0.099 -0.050 0.123
O8 -0.018 -0.001 -0.020
C9 0.027 0.004 -0.034
N10 -0.010 0.019 0.039
O11 -0.005 -0.004 -0.042
O12 0.008 -0.004 0.001
H13 -0.157 0.067 -0.180
H14 0.012 -0.029 0.004
H15 0.040 -0.044 0.013
H16 0.075 0.226 0.296
H17 -1.937 1.852 -1.840
H18 0.740 1.768 -0.911
H19 0.001 0.007 0.009
H20 -0.006 0.000 -0.001